Electron affinities of radicals (calculated, gas phase, 298.15 K, ±2 kJ/mol)

| radical | anion | electron affinity (kJ/mol) |
| --- | --- | --- |
| O=C1[CH]CC(c2ccco2)N1 | O=C1[CH-]CC(c2ccco2)N1 | 158.2 |
| O=C1CCC(c2ccco2)[N]1 | O=C1CCC(c2ccco2)[N-]1 | 282.5 |
| COC(=O)[C]1CCN(S)CC1 | COC(=O)[C-]1CCN(S)CC1 | 165.0 |
| COC(=O)C1CCN([S])CC1 | COC(=O)C1CCN([S-])CC1 | 141.7 |
| Cc1cc(S(=O)(=O)[N]c2ccnnc2)ncn1 | Cc1cc(S(=O)(=O)[N-]c2ccnnc2)ncn1 | 392.9 |
| CCC([NH])CC | CCC([NH-])CC | 89.1 |